## Geometry and vibrations of O=C[C@@H](Cl)CCOc1ccccc1, C10H11ClO2, calculated (isolated molecules, Å, at the energy minimum)

24
C10H11ClO2
H 1.9563 0.4212 -0.3742
C -1.6246 -0.8742 -1.5127
C 0.7426 -0.3597 2.7690
H -2.6093 0.7532 -4.3199
C 1.2693 -1.0804 3.9926
C 1.7601 -0.2433 1.6574
C -2.0383 0.5284 -3.4311
H 0.8447 1.4020 0.6042
H -0.1571 -0.8669 2.4211
H 0.5974 -1.0629 4.8657
O 0.1059 -0.4264 -0.0109
H 2.6156 0.3363 2.0036
H -0.7223 2.2050 -3.6484
H -3.1790 -1.2246 -2.9327
H -1.8559 -1.7330 -0.8990
C -2.3568 -0.5823 -2.6509
O 2.3381 -1.6330 4.0242
C 1.1925 0.3852 0.4063
C -0.2333 1.0600 -1.9090
H 2.1171 -1.2488 1.4327
C -0.9804 1.3402 -3.0535
Cl 0.1919 1.2494 3.3421
H 0.5850 1.7077 -1.6360
C -0.5594 -0.0531 -1.1407

Harmonic vibrations (cm^-1): 25, 38, 48, 84, 103, 171, 209, 231, 241, 324, 372, 419, 428, 464, 515, 601, 622, 624, 702, 718, 765, 803, 831, 882, 891, 902, 976, 978, 997, 1015, 1046, 1057, 1082, 1102, 1118, 1145, 1171, 1195, 1218, 1267, 1276, 1282, 1328, 1332, 1359, 1400, 1419, 1426, 1469, 1492, 1522, 1538, 1638, 1653, 1783, 2970, 3024, 3062, 3076, 3089, 3119, 3184, 3191, 3204, 3212, 3221
Zero-point energy: 500.3 kJ/mol
Entropy at 298.15 K (vibrations below 60 cm^-1 counted as 60): 469.6 J/(mol K)
Rotational constants (GHz): 1.696, 0.284, 0.274